## Calculated reaction enthalpies from bond strengths (gas phase, 298.15 K, bond dissociation enthalpies in kJ/mol, from a machine-learned potential, ±2 kJ/mol)

CN(C)C1COC(C(C)(C)C)C1 + chloromethane, CCl → CC1CC(N(C)C)CO1 + CC(C)(C)Cl: ΔH -20 kJ/mol
  broken: C-C in CN(C)C1COC(C(C)(C)C)C1 347, C-Cl in chloromethane, CCl 350
  formed: C-C in CC1CC(N(C)C)CO1 360, C-Cl in CC(C)(C)Cl 357